# Computed enthalpies of isomers (gas phase, 298.15 K)

## C17H30O (±0.3 kcal/mol)

isomer: ΔH relative to the lowest isomer listed (kcal/mol)
- C1CCC(CO[C@H]2CCCC[C@@H]3CCCC[C@H]32)C1: 0.0
- C1CCC(CO[C@H]2CCCC[C@H]3CCCC[C@@H]32)C1: 1.5
- C1CCC(CO[C@H]2CCCC[C@@H]3CCCC[C@@H]32)C1: 2.0
- C1CCC(CO[C@H]2CCCC[C@H]3CCCC[C@H]32)C1: 3.0

## C4H4BrFO2 (±0.4 kcal/mol)

- O=C(F)CCC(=O)Br: 0.0
- O=C1O[C@H](F)C[C@H]1Br: 6.8
- O=C1O[C@H](Br)C[C@H]1F: 14.1
- O=C(Br)CC(=O)CF: 20.2
- O=C(CF)C(=O)CBr: 31.9

## C10H9FO4 (±0.7 kcal/mol)

- CC(=O)OCOC(=O)c1cccc(F)c1: 0.0
- COC(=O)c1cccc(C(=O)OCF)c1: 0.9
- CC(=O)Oc1cccc(C(=O)OCF)c1: 1.3
- O=C(O)[C@H](O)C(=O)Cc1ccc(F)cc1: 3.1
- COC(=O)COC(=O)c1cccc(F)c1: 6.3
- O=CCOC(=O)OCc1ccc(F)cc1: 19.3
- CC(=O)OOC(=O)Cc1ccc(F)cc1: 56.0

## C15H18O (±0.3 kcal/mol)

- Cc1ccc([C@H]2CC[C@H](C3CC3)C2=O)cc1: 0.0
- Cc1ccc([C@H]2CC[C@@H](C3CC3)C2=O)cc1: 0.0

## C16H31O3P (±0.3 kcal/mol)

- CCO[C@H](C)[C@H]1C[C@@H](P(C)C)CC[C@@H]2C[C@@H](OC)O[C@@H]21: 0.0
- CCO[C@H](C)[C@H]1C[C@@H](P(C)C)CC[C@@H]2C[C@@H](OC)O[C@H]21: 0.7
- CCO[C@H](C)[C@H]1C[C@@H](P(C)C)CC[C@H]2C[C@@H](OC)O[C@H]21: 0.9
- CCO[C@H](C)[C@H]1C[C@H](P(C)C)CC[C@@H]2C[C@H](OC)O[C@H]21: 1.1

## C8H9ClSi (±0.5 kcal/mol)

- [SiH3]/C=C/c1ccc(Cl)cc1: 0.0
- [SiH3]c1cccc(/C=C/Cl)c1: 2.4

## C7H9N3O4 (±0.2 kcal/mol)

- CC(=O)N[C@H]1C(=O)NC(=O)[C@@H]1C(N)=O: 0.0
- CC(=O)N[C@H]1C(=O)NC(=O)[C@H]1C(N)=O: 2.7

## C9H15BN2O6 (±0.3 kcal/mol)

- COC(=O)OB(O)[C@]1(CCO)CC[C@]1(C#N)NO: 0.0
- COC(=O)OB(O)[C@]1(CCO)CC[C@@]1(C#N)NO: 3.3